A distorted molecule: calculated positions (Å) and forces (kcal/mol/Å, ±0.2); atoms in the order of the SMILES, hydrogens last

## CS(=O)(=O)C[C@@H](CC=O)c1cccs1

Energy above the relaxed shape: 6.5 kcal/mol

Positions:
C1 1.598 0.933 -1.767
S2 1.818 -0.605 -0.949
O3 2.224 -0.338 0.421
O4 2.614 -1.438 -1.766
C5 0.190 -1.340 -0.931
C6 -0.798 -0.881 0.210
C7 -0.392 -1.389 1.549
C8 -0.542 -2.887 1.695
O9 -0.993 -3.574 0.814
C10 -1.030 0.589 0.216
C11 -0.451 1.576 1.011
C12 -0.832 2.868 0.648
C13 -1.642 2.926 -0.473
S14 -2.023 1.329 -1.039
H15 1.006 1.594 -1.216
H16 1.273 0.754 -2.756
H17 2.598 1.355 -1.800
H18 -0.245 -1.141 -1.906
H19 0.371 -2.384 -0.847
H20 -1.774 -1.392 -0.065
H21 0.636 -1.112 1.817
H22 -1.066 -0.963 2.333
H23 -0.208 -3.274 2.654
H24 0.220 1.339 1.796
H25 -0.484 3.755 1.169
H26 -2.121 3.781 -0.903

Forces:
C1 39.3 -10.5 1.5
S2 -21.6 14.2 41.7
O3 -3.5 -2.3 -19.7
O4 19.6 -15.1 -19.3
C5 -14.0 26.4 14.9
C6 -17.2 -14.5 -37.0
C7 -3.5 -6.4 34.7
C8 2.2 23.9 -15.2
O9 -1.9 -12.6 2.5
C10 0.9 30.1 -6.8
C11 -20.1 -35.9 -21.1
C12 -7.7 27.7 -19.5
C13 4.6 -19.6 17.2
S14 16.1 4.8 21.2
H15 -27.3 18.0 18.0
H16 -11.9 -2.9 -21.6
H17 4.7 -0.8 -1.6
H18 -0.4 0.1 -2.8
H19 3.7 -21.1 1.2
H20 24.0 11.8 6.3
H21 -5.5 -0.2 -0.6
H22 11.6 -3.3 -9.4
H23 1.0 -10.6 8.7
H24 10.2 -2.6 12.7
H25 -3.1 -2.7 -2.6
H26 -0.2 4.3 -3.4